# Calculated conformers of N#Cc1nc2cccc(NO)c2c(O)c1Cl (gas phase, atoms numbered as in the SMILES, hydrogens last, machine-learned potential, ±0.1 kcal/mol)

conformer: shape | energy above the lowest (kcal/mol)
1: C8-C9-N10-O11 87°; C9-N10-O11-H21 118°; C12-C13-O14-H22 -5° | 0.00
2: C8-C9-N10-O11 -25°; C9-N10-O11-H21 121°; C12-C13-O14-H22 -179° | 0.12
3: C8-C9-N10-O11 -114°; C9-N10-O11-H21 -107°; C12-C13-O14-H22 178° | 2.33
4: C8-C9-N10-O11 22°; C9-N10-O11-H21 58°; C12-C13-O14-H22 -180° | 2.51